Calculated enthalpies of homolysis (isolated molecules, 298.15 K, ±2 kJ/mol)

SC1=CC(Cl)C1:

bond,radicals formed,enthalpy of homolysis (kJ/mol)
C-S,[SH] + ClC1C=[C]C1,380.2
C-Cl,SC1=C[CH]C1 + [Cl],317.0
S-H,[S]C1=CC(Cl)C1 + [H],338.7
C-H,SC1=[C]C(Cl)C1 + [H],480.7
C-H,SC1=C[C](Cl)C1 + [H],378.8
C-H,SC1=CC(Cl)[CH]1 + [H],386.5

C=CCCC(=S)c1ccc(Cl)cc1:

bond,radicals formed,enthalpy of homolysis (kJ/mol)
C-C,[CH]=C + [CH2]CC(=S)c1ccc(Cl)cc1,421.7
C-C,[CH2]C=C + [CH2]C(=S)c1ccc(Cl)cc1,241.3
C-C,[CH2]CC=C + S=[C]c1ccc(Cl)cc1,346.9
C-C,C=CCC[C]=S + Clc1cc[c]cc1,417.9
C-Cl,C=CCCC(=S)c1cc[c]cc1 + [Cl],406.2
C-H,[CH]=CCCC(=S)c1ccc(Cl)cc1 + [H],467.5
C-H,C=[C]CCC(=S)c1ccc(Cl)cc1 + [H],453.5
C-H,C=C[CH]CC(=S)c1ccc(Cl)cc1 + [H],355.2
C-H,C=CC[CH]C(=S)c1ccc(Cl)cc1 + [H],340.8
C-H,C=CCCC(=S)c1[c]cc(Cl)cc1 + [H],465.4
C-H,C=CCCC(=S)c1c[c]c(Cl)cc1 + [H],479.3

O=C(NC(O)S)c1ccccc1:

bond,radicals formed,enthalpy of homolysis (kJ/mol)
C-N,O=[C]c1ccccc1 + [NH]C(O)S,394.5
C-N,[NH]C(=O)c1ccccc1 + O[CH]S,382.3
C-O,O=C(N[CH]S)c1ccccc1 + [OH],378.0
C-S,O=C(N[CH]O)c1ccccc1 + [SH],280.9
C-C,O=[C]NC(O)S + [c]1ccccc1,432.7
N-H,O=C([N]C(O)S)c1ccccc1 + [H],438.7
C-H,O=C(N[C](O)S)c1ccccc1 + [H],369.3
O-H,[O]C(S)NC(=O)c1ccccc1 + [H],436.0
S-H,O=C(NC(O)[S])c1ccccc1 + [H],373.2
C-H,O=C(NC(O)S)c1[c]cccc1 + [H],465.0
C-H,O=C(NC(O)S)c1c[c]ccc1 + [H],473.0
C-H,O=C(NC(O)S)c1cc[c]cc1 + [H],472.7